# Proton affinities of N=C(CB(O)O)OCc1ccc(C(F)(F)F)cc1, calculated (gas phase, 298.15 K, machine-learned potential, ±3 kJ/mol)

ion formed	atom	proton affinity (kJ/mol)
[NH2+]=C(CB(O)O)OCc1ccc(C(F)(F)F)cc1	N	949
N=C(CB(O)O)[OH+]Cc1ccc(C(F)(F)F)cc1	O	819